Computed conformers (gas phase, atoms numbered as in the SMILES, hydrogens last, ±0.1 kcal/mol)

O=CN[C@@H](B(O)O)C(=O)O

conformer: shape | relative energy (kcal/mol)
1: O1-C2-N3-C4 -6°; C2-N3-C4-B5 69°; N3-C4-B5-O6 -57°; C4-B5-O6-H14 2°; C4-B5-O7-H15 -180°; hydrogen bond O6-H···O1 1.81 Å | 0.00
2: O1-C2-N3-C4 4°; C2-N3-C4-B5 161°; N3-C4-B5-O6 -13°; C4-B5-O6-H14 -179°; C4-B5-O7-H15 -5°; hydrogen bond O7-H···O9 2.03 Å | 1.89
3: O1-C2-N3-C4 9°; C2-N3-C4-B5 -66°; N3-C4-B5-O6 -126°; C4-B5-O6-H14 -178°; C4-B5-O7-H15 0°; hydrogen bond O7-H···O1 1.82 Å | 3.92
4: O1-C2-N3-C4 -1°; C2-N3-C4-B5 -171°; N3-C4-B5-O6 76°; C4-B5-O6-H14 7°; C4-B5-O7-H15 179°; hydrogen bond O6-H···O9 2.13 Å | 6.60
5: O1-C2-N3-C4 -3°; C2-N3-C4-B5 177°; N3-C4-B5-O6 0°; C4-B5-O6-H14 -179°; C4-B5-O7-H15 -179° | 9.66

16
O=CN[C@@H](B(O)O)C(=O)O conformer 1, 0.00 kcal/mol
O 0.668 -1.513 -2.156
C -0.332 -1.757 -1.489
N -0.645 -1.146 -0.341
C 0.237 -0.192 0.320
B 0.370 1.186 -0.506
O 0.801 1.178 -1.781
O 0.025 2.340 0.117
C -0.293 0.014 1.707
O -1.391 -0.325 2.074
O 0.600 0.618 2.496
H -1.064 -2.512 -1.794
H -1.480 -1.401 0.164
H 1.238 -0.627 0.400
H 0.965 0.272 -2.098
H 0.135 3.100 -0.459
H 0.167 0.766 3.347

16
O=CN[C@@H](B(O)O)C(=O)O conformer 2, 1.89 kcal/mol
O 0.780 0.484 2.684
C 1.018 -0.553 2.102
N 0.731 -0.765 0.795
C 0.187 0.290 -0.013
B 0.375 0.032 -1.577
O 1.226 -0.965 -1.935
O -0.269 0.771 -2.503
C -1.256 0.634 0.261
O -1.808 1.559 -0.293
O -1.877 -0.178 1.114
H 1.487 -1.419 2.587
H 1.049 -1.606 0.347
H 0.718 1.224 0.205
H 1.302 -1.053 -2.888
H -0.885 1.390 -2.089
H -2.779 0.156 1.200

16
O=CN[C@@H](B(O)O)C(=O)O conformer 3, 3.92 kcal/mol
O -0.912 1.848 -0.664
C 0.264 1.735 -0.972
N 1.054 0.712 -0.600
C 0.531 -0.475 0.066
B -0.063 -0.218 1.540
O 0.459 -0.993 2.526
O -0.993 0.717 1.809
C -0.495 -1.218 -0.768
O -1.312 -1.960 -0.293
O -0.371 -1.003 -2.090
H 0.781 2.484 -1.583
H 1.965 0.665 -1.020
H 1.367 -1.166 0.183
H 0.045 -0.811 3.372
H -1.248 1.199 1.006
H -1.071 -1.518 -2.511

16
O=CN[C@@H](B(O)O)C(=O)O conformer 4, 6.60 kcal/mol
O -1.680 -0.616 2.098
C -0.660 -1.240 1.897
N 0.304 -0.830 1.036
C 0.124 0.397 0.281
B 1.302 0.497 -0.801
O 1.271 -0.270 -1.918
O 2.349 1.315 -0.547
C -1.183 0.341 -0.478
O -1.513 -0.595 -1.167
O -1.873 1.481 -0.404
H -0.423 -2.189 2.396
H 1.078 -1.442 0.855
H 0.113 1.254 0.951
H 0.440 -0.755 -1.997
H 3.008 1.285 -1.244
H -2.657 1.368 -0.957

Cc1ncnc(CS)c1C=O

1: N5-C6-C7-S8 96°; C6-C7-S8-H18 82°; C6-C9-C10-O11 9° | 0.00
2: N5-C6-C7-S8 100°; C6-C7-S8-H18 -70°; C6-C9-C10-O11 -1° | 0.21
3: N5-C6-C7-S8 94°; C6-C7-S8-H18 67°; C6-C9-C10-O11 178° | 1.56
4: N5-C6-C7-S8 102°; C6-C7-S8-H18 -179°; C6-C9-C10-O11 -174° | 1.97
5: N5-C6-C7-S8 0°; C6-C7-S8-H18 180°; C6-C9-C10-O11 1° | 2.41

19
Cc1ncnc(CS)c1C=O conformer 1, 0.00 kcal/mol
C 2.395 -0.614 1.075
C 1.392 -0.297 0.003
N 1.827 -0.432 -1.252
C 0.951 -0.153 -2.215
N -0.307 0.250 -2.072
C -0.759 0.378 -0.821
C -2.185 0.818 -0.707
S -3.311 -0.596 -0.509
C 0.075 0.108 0.278
C -0.364 0.243 1.681
O -1.506 0.434 2.043
H 2.591 0.252 1.706
H 3.321 -0.917 0.597
H 2.047 -1.422 1.718
H 1.306 -0.263 -3.231
H -2.461 1.286 -1.648
H -2.342 1.504 0.118
H -3.108 -0.736 0.805
H 0.435 0.157 2.432

19
Cc1ncnc(CS)c1C=O conformer 2, 0.21 kcal/mol
C -0.833 1.989 -1.687
C 0.058 0.970 -1.035
N 1.350 1.036 -1.372
C 2.156 0.142 -0.807
N 1.824 -0.817 0.052
C 0.536 -0.891 0.399
C 0.213 -1.957 1.396
S 0.080 -1.243 3.065
C -0.409 0.006 -0.129
C -1.844 -0.023 0.233
O -2.361 -0.818 0.987
H -1.644 1.517 -2.240
H -0.232 2.577 -2.372
H -1.277 2.655 -0.947
H 3.202 0.199 -1.081
H -0.750 -2.416 1.206
H 1.004 -2.700 1.381
H 1.386 -0.983 3.192
H -2.458 0.757 -0.241

19
Cc1ncnc(CS)c1C=O conformer 3, 1.56 kcal/mol
C 0.954 2.292 1.078
C 0.578 0.848 1.000
N 0.647 0.164 2.147
C 0.320 -1.126 2.102
N -0.070 -1.825 1.042
C -0.150 -1.151 -0.109
C -0.630 -1.963 -1.278
S -2.424 -1.812 -1.528
C 0.169 0.211 -0.188
C 0.062 0.927 -1.477
O 0.280 2.108 -1.638
H 1.757 2.525 0.381
H 1.261 2.509 2.096
H 0.114 2.924 0.796
H 0.384 -1.667 3.037
H -0.474 -3.011 -1.034
H -0.105 -1.739 -2.201
H -2.427 -0.524 -1.890
H -0.246 0.311 -2.336

19
Cc1ncnc(CS)c1C=O conformer 4, 1.97 kcal/mol
C 2.002 -1.037 -1.650
C 1.340 -0.100 -0.693
N 2.011 1.023 -0.415
C 1.441 1.875 0.434
N 0.268 1.745 1.044
C -0.412 0.627 0.773
C -1.743 0.514 1.464
S -3.044 0.928 0.255
C 0.085 -0.346 -0.103
C -0.696 -1.578 -0.370
O -0.298 -2.511 -1.032
H 1.345 -1.269 -2.485
H 2.223 -1.986 -1.166
H 2.918 -0.574 -2.003
H 1.997 2.777 0.652
H -1.911 -0.487 1.852
H -1.755 1.234 2.275
H -4.074 0.772 1.094
H -1.700 -1.608 0.075

C=CC[C@@H](C=C)S/C=C/[Si](C)(C)C

1: C1-C2-C3-C4 -117°; C2-C3-C4-C5 173°; C3-C4-C5-C6 10°; C3-C4-S7-C8 -66°; C4-S7-C8-C9 159° | 0.00
2: C1-C2-C3-C4 116°; C2-C3-C4-C5 -59°; C3-C4-C5-C6 -124°; C3-C4-S7-C8 173°; C4-S7-C8-C9 -162° | 0.16
3: C1-C2-C3-C4 123°; C2-C3-C4-C5 175°; C3-C4-C5-C6 9°; C3-C4-S7-C8 -62°; C4-S7-C8-C9 156° | 0.35
4: C1-C2-C3-C4 116°; C2-C3-C4-C5 -61°; C3-C4-C5-C6 -124°; C3-C4-S7-C8 171°; C4-S7-C8-C9 165° | 0.37